**Calculated conformers (isolated molecules, atoms numbered as in the SMILES, hydrogens last, from a machine-learned potential, ±0.1 kcal/mol)**

C1CC[C@@H]2CCOCC[C@H]2CC1

conformer  shape                    energy above the lowest (kcal/mol)
1          differs in other angles  0.00
2          differs in other angles  0.00
3          differs in other angles  2.30

C1CC[C@@H]2CCOCCC[C@H]2CNC1

conformer  shape                    energy above the lowest (kcal/mol)
1          differs in other angles  0.00
2          differs in other angles  0.21
3          differs in other angles  1.04
4          differs in other angles  1.44
5          differs in other angles  3.26

C1CC[C@@H]2CCOCCC[C@H]2NC1

conformer  shape                    energy above the lowest (kcal/mol)
1          differs in other angles  0.00
2          differs in other angles  0.27
3          differs in other angles  1.44
4          differs in other angles  1.58
5          differs in other angles  1.66

C1CC[C@@H]2CCS[C@@]23NCCC[C@@H]3C1

conformer  shape                                                       energy above the lowest (kcal/mol)
1          S7 on C8 axial; C4 on C8 equatorial; C14 on C13 equatorial  0.00
2          S7 on C8 axial; C4 on C8 equatorial; C14 on C13 equatorial  2.10
3          S7 on C8 axial; C4 on C8 equatorial; C14 on C13 equatorial  4.98
4          differs in other angles                                     6.55